Computed conformers (isolated molecules, atoms numbered as in the SMILES, hydrogens last, ±0.1 kcal/mol)

C=CC/C=C\N(C)CS(C)(=O)=O

conformer	shape	relative energy (kcal/mol)
1	C1-C2-C3-C4 117°; C2-C3-C4-C5 106°; C4-C5-N6-C7 -12°; C5-N6-C8-S9 -89°; N6-C8-S9-C10 65°	0.00
2	C1-C2-C3-C4 3°; C2-C3-C4-C5 107°; C4-C5-N6-C7 154°; C5-N6-C8-S9 -83°; N6-C8-S9-C10 67°	0.04
3	C1-C2-C3-C4 114°; C2-C3-C4-C5 121°; C4-C5-N6-C7 11°; C5-N6-C8-S9 86°; N6-C8-S9-C10 -66°	0.27
4	C1-C2-C3-C4 -126°; C2-C3-C4-C5 105°; C4-C5-N6-C7 176°; C5-N6-C8-S9 145°; N6-C8-S9-C10 -55°	0.76
5	C1-C2-C3-C4 135°; C2-C3-C4-C5 -60°; C4-C5-N6-C7 173°; C5-N6-C8-S9 -83°; N6-C8-S9-C10 67°	1.17

C=CC/C=C/N(C)C[SiH3]

conformer	shape	relative energy (kcal/mol)
1	C1-C2-C3-C4 118°; C2-C3-C4-C5 113°; C4-C5-N6-C7 -144°; C5-N6-C8-Si9 84°	0.00
2	C1-C2-C3-C4 -9°; C2-C3-C4-C5 112°; C4-C5-N6-C7 -147°; C5-N6-C8-Si9 87°	0.02
3	C1-C2-C3-C4 119°; C2-C3-C4-C5 121°; C4-C5-N6-C7 144°; C5-N6-C8-Si9 -84°	0.05
4	C1-C2-C3-C4 119°; C2-C3-C4-C5 121°; C4-C5-N6-C7 8°; C5-N6-C8-Si9 -72°	0.07
5	C1-C2-C3-C4 -8°; C2-C3-C4-C5 119°; C4-C5-N6-C7 144°; C5-N6-C8-Si9 -84°	0.22

C=CC/C=C/N(C)C[Si](C)(C)C

conformer	shape	relative energy (kcal/mol)
1	C1-C2-C3-C4 117°; C2-C3-C4-C5 114°; C4-C5-N6-C7 -149°; C5-N6-C8-Si9 94°; N6-C8-Si9-C10 -176°	0.00
2	C1-C2-C3-C4 -7°; C2-C3-C4-C5 115°; C4-C5-N6-C7 -158°; C5-N6-C8-Si9 107°; N6-C8-Si9-C10 179°	0.32
3	C1-C2-C3-C4 119°; C2-C3-C4-C5 119°; C4-C5-N6-C7 7°; C5-N6-C8-Si9 -74°; N6-C8-Si9-C10 56°	0.33
4	C1-C2-C3-C4 117°; C2-C3-C4-C5 114°; C4-C5-N6-C7 -6°; C5-N6-C8-Si9 81°; N6-C8-Si9-C10 -47°	0.41
5	C1-C2-C3-C4 -9°; C2-C3-C4-C5 116°; C4-C5-N6-C7 10°; C5-N6-C8-Si9 134°; N6-C8-Si9-C10 175°	0.83

C=CC/C=C/N(C)Cc1ccc(F)cc1

conformer	shape	relative energy (kcal/mol)
1	C1-C2-C3-C4 9°; C2-C3-C4-C5 -110°; C4-C5-N6-C7 -4°; C5-N6-C8-C9 78°; N6-C8-C9-C10 105°	0.00
2	C1-C2-C3-C4 119°; C2-C3-C4-C5 121°; C4-C5-N6-C7 9°; C5-N6-C8-C9 155°; N6-C8-C9-C10 139°	0.33
3	C1-C2-C3-C4 118°; C2-C3-C4-C5 114°; C4-C5-N6-C7 -6°; C5-N6-C8-C9 87°; N6-C8-C9-C10 -37°	0.67

C=CC/C=C\N(C)Cc1ccc(F)cc1

conformer	shape	relative energy (kcal/mol)
1	C1-C2-C3-C4 -5°; C2-C3-C4-C5 107°; C4-C5-N6-C7 172°; C5-N6-C8-C9 140°; N6-C8-C9-C10 -19°	0.00
2	C1-C2-C3-C4 126°; C2-C3-C4-C5 -109°; C4-C5-N6-C7 -167°; C5-N6-C8-C9 -141°; N6-C8-C9-C10 -166°	0.17
3	C1-C2-C3-C4 -9°; C2-C3-C4-C5 90°; C4-C5-N6-C7 5°; C5-N6-C8-C9 -90°; N6-C8-C9-C10 -130°	0.24
4	C1-C2-C3-C4 -2°; C2-C3-C4-C5 108°; C4-C5-N6-C7 161°; C5-N6-C8-C9 -80°; N6-C8-C9-C10 -106°	0.77
5	C1-C2-C3-C4 120°; C2-C3-C4-C5 112°; C4-C5-N6-C7 165°; C5-N6-C8-C9 158°; N6-C8-C9-C10 -38°	0.91

C=CC/C=C\N(C)Cc1ccncc1

conformer	shape	relative energy (kcal/mol)
1	C1-C2-C3-C4 -5°; C2-C3-C4-C5 108°; C4-C5-N6-C7 171°; C5-N6-C8-C9 139°; N6-C8-C9-C10 166°	0.00
2	C1-C2-C3-C4 -128°; C2-C3-C4-C5 108°; C4-C5-N6-C7 166°; C5-N6-C8-C9 145°; N6-C8-C9-C10 163°	0.17
3	C1-C2-C3-C4 -128°; C2-C3-C4-C5 108°; C4-C5-N6-C7 169°; C5-N6-C8-C9 138°; N6-C8-C9-C10 -10°	0.20
4	C1-C2-C3-C4 -9°; C2-C3-C4-C5 90°; C4-C5-N6-C7 4°; C5-N6-C8-C9 -89°; N6-C8-C9-C10 43°	0.56